**Conformers, calculated (isolated molecules, atoms numbered as in the SMILES, hydrogens last, from a machine-learned potential, ±0.4 kJ/mol)**

N#Cc1cncc(C(=O)[C@H]2CC[C@H]3CCCC[C@H]3C2)n1

conformer: shape | relative energy (kJ/mol)
1: C6-C7-C8-O9 -3°; C7-C8-C10-C11 161°; C8 on C10 equatorial; C14 on C13 axial; C17 on C18 equatorial; C12 on C13 equatorial; C19 on C18 axial | 0.00
2: C6-C7-C8-O9 -2°; C7-C8-C10-C11 -63°; C8 on C10 equatorial; C14 on C13 axial; C17 on C18 equatorial; C12 on C13 equatorial; C19 on C18 axial | 6.32
3: C6-C7-C8-O9 -172°; C7-C8-C10-C11 155°; C8 on C10 equatorial; C14 on C13 axial; C17 on C18 equatorial; C12 on C13 equatorial; C19 on C18 axial | 23.18
4: C6-C7-C8-O9 2°; C7-C8-C10-C11 78° | 23.36
5: C6-C7-C8-O9 -1°; C7-C8-C10-C11 157° | 24.03

N#Cc1cncc(C(=O)[C@H]2CC[C@H]3CCCC[C@@H]3C2)n1

1: C6-C7-C8-O9 -11°; C7-C8-C10-C11 168°; C8 on C10 axial; C14 on C13 equatorial; C17 on C18 equatorial; C12 on C13 equatorial; C19 on C18 equatorial | 0.00
2: C6-C7-C8-O9 -4°; C7-C8-C10-C11 165° | 20.25
3: C6-C7-C8-O9 12°; C7-C8-C10-C11 68° | 26.85
4: C6-C7-C8-O9 -13°; C7-C8-C10-C11 170° | 27.24

N#Cc1cncc(C(=O)[C@H]2CC[C@@H]3CCCC[C@H]3C2)n1

1: C6-C7-C8-O9 -4°; C7-C8-C10-C11 161°; C8 on C10 equatorial; C14 on C13 equatorial; C17 on C18 equatorial; C12 on C13 equatorial; C19 on C18 equatorial | 0.00
2: C6-C7-C8-O9 -1°; C7-C8-C10-C11 -63°; C8 on C10 equatorial; C14 on C13 equatorial; C17 on C18 equatorial; C12 on C13 equatorial; C19 on C18 equatorial | 8.93
3: C6-C7-C8-O9 -170°; C7-C8-C10-C11 154°; C8 on C10 equatorial; C14 on C13 equatorial; C17 on C18 equatorial; C12 on C13 equatorial; C19 on C18 equatorial | 23.54
4: C6-C7-C8-O9 -3°; C7-C8-C10-C11 161° | 26.64

N#Cc1cncc(C(=O)[C@H]2CC[C@@H]3CCCC[C@@H]3C2)n1

1: C6-C7-C8-O9 -3°; C7-C8-C10-C11 160°; C8 on C10 equatorial; C14 on C13 equatorial; C17 on C18 axial; C12 on C13 axial; C19 on C18 equatorial | 0.00
2: C6-C7-C8-O9 3°; C7-C8-C10-C11 78°; C8 on C10 equatorial; C14 on C13 equatorial; C17 on C18 axial; C12 on C13 axial; C19 on C18 equatorial | 0.95
3: C6-C7-C8-O9 -1°; C7-C8-C10-C11 -62°; C8 on C10 equatorial; C14 on C13 equatorial; C17 on C18 axial; C12 on C13 axial; C19 on C18 equatorial | 10.35

N#Cc1cncc(C(=O)OC2CCCCCCC2)n1

1: C6-C7-C8-O9 -177°; C7-C8-O10-C11 180°; C8-O10-C11-C12 76° | 0.00
2: C6-C7-C8-O9 -179°; C7-C8-O10-C11 -179°; C8-O10-C11-C12 -152° | 0.42
3: C6-C7-C8-O9 2°; C7-C8-O10-C11 -179°; C8-O10-C11-C12 -152° | 0.54
4: C6-C7-C8-O9 6°; C7-C8-O10-C11 -180°; C8-O10-C11-C12 155° | 1.32
5: C6-C7-C8-O9 3°; C7-C8-O10-C11 -179°; C8-O10-C11-C12 82° | 2.34

N#Cc1cnccc1CCO

1: C7-C8-C9-C10 -95°; C8-C9-C10-O11 64°; C9-C10-O11-H19 -173° | 0.00
2: C7-C8-C9-C10 -96°; C8-C9-C10-O11 179°; C9-C10-O11-H19 73° | 2.35